## Calculated bonds broken and formed (isolated molecules, 298.15 K, bond dissociation enthalpies in kJ/mol, machine-learned potential, ±3 kJ/mol)

O=C(CF)C1CC(F)Cc2ccccc21 + [H][H] → O=CC1CC(F)Cc2ccccc21 + CF; broken C-C in O=C(CF)C1CC(F)Cc2ccccc21 346.0, H-H in [H][H] 435.4; formed C-H in O=CC1CC(F)Cc2ccccc21 377.0, C-H in CF 422.7; ΔH 781.4 - 799.7 = -18.3 kJ/mol